Conformers of NC(=O)[C@@H](O)/C=C\C(=O)[C@@H]1CO1, computed (isolated molecules, atoms numbered as in the SMILES, hydrogens last, machine-learned potential, ±0.1 kcal/mol)

{"conformer": "1", "shape": "H13-N1-C2-O3 3°; N1-C2-C4-O5 168°; C2-C4-O5-H16 8°; C2-C4-C6-C7 96°; C6-C7-C8-O9 -20°; hydrogen bond N1-H···O9 1.96 Å; hydrogen bond O5-H···O3 1.95 Å", "energy_above_the_lowest_kcal_per_mol": 0.00}
{"conformer": "2", "shape": "H13-N1-C2-O3 174°; N1-C2-C4-O5 169°; C2-C4-O5-H16 8°; C2-C4-C6-C7 96°; C6-C7-C8-O9 -23°; hydrogen bond N1-H···O9 1.95 Å; hydrogen bond O5-H···O3 1.94 Å", "energy_above_the_lowest_kcal_per_mol": 1.29}